# Reaction enthalpies from bond strengths, computed (gas phase, 298.15 K, bond dissociation enthalpies in kcal/mol, machine-learned potential, ±0.6 kcal/mol)

CC(=O)Nc1ccncc1N(C)C1NCNC2CCSC21 + chloromethane, CCl → methane, C + CC(=O)Nc1c(Cl)cncc1N(C)C1NCNC2CCSC21; broken H-C in CC(=O)Nc1ccncc1N(C)C1NCNC2CCSC21 113.9, C-Cl in chloromethane, CCl 83.6; formed H-C in methane, C 104.7, C-Cl in CC(=O)Nc1c(Cl)cncc1N(C)C1NCNC2CCSC21 88.7; ΔH 197.5 - 193.4 = 4.1 kcal/mol

CCCSC(C)=O + water, O → CC(=O)SCO + ethane, CC; broken C-C in CCCSC(C)=O 83.8, O-H in water, O 118.6; formed C-O in CC(=O)SCO 90.2, C-H in ethane, CC 101.0; ΔH 202.4 - 191.2 = 11.2 kcal/mol